# Calculated geometry (gas phase, Å, at the energy minimum)

## NCc1nccnc1C(=O)Oc1cnsc1, C9H8N4O2S

Rotational constants (GHz): 1.139, 0.244, 0.205

24
NCc1nccnc1C(=O)Oc1cnsc1
O 1.611 0.272 -0.514
C -2.624 -0.238 -0.333
C 2.415 -1.362 -2.228
H 0.219 2.192 3.391
C -1.737 1.682 2.629
H -2.166 -0.160 -1.315
C 3.785 0.341 -1.497
C -0.369 0.450 0.723
C 0.410 -0.294 -0.314
O 0.008 -1.274 -0.886
S 3.894 -1.504 -3.055
H 1.588 -2.028 -2.378
C -0.346 1.688 2.620
H 4.082 1.211 -0.929
C -1.774 0.450 0.708
N 4.621 -0.209 -2.348
C 2.515 -0.281 -1.393
N 0.342 1.076 1.663
N -2.877 -1.647 -0.060
N -2.447 1.081 1.679
H -2.290 2.179 3.415
H -3.576 0.289 -0.354
H -2.003 -2.156 -0.083
H -3.283 -1.758 0.860

## CC[C@H](CSC)[C@H](c1ncnc2nnsc12)C(F)(F)F, C11H13F3N4S2

Rotational constants (GHz): 0.442, 0.196, 0.191

33
CC[C@H](CSC)[C@H](c1ncnc2nnsc12)C(F)(F)F
C 1.912 -0.693 0.817
N -4.521 1.877 -1.314
H -2.092 -0.667 -3.999
H -0.807 -0.998 1.548
C -2.177 -0.085 -3.092
C -0.478 -1.512 0.641
N -3.344 0.490 -2.861
C 3.283 0.510 2.862
C -2.300 1.332 -0.859
C -0.066 -2.938 0.981
C 0.120 0.720 -0.339
N -1.070 -0.039 -2.322
H 2.686 -0.084 0.356
H 2.293 -1.710 0.891
C -1.115 0.666 -1.204
H 0.879 -1.168 -0.982
C 1.151 1.617 -1.017
H -1.338 -1.544 -0.029
H -0.924 -3.508 1.330
H 3.978 -0.327 2.854
F 2.057 2.076 -0.143
H 0.685 -2.960 1.769
C 0.637 -0.698 -0.026
S 1.612 -0.044 2.486
H 3.600 1.268 2.149
F 0.565 2.695 -1.557
C -3.386 1.199 -1.732
S -2.775 2.316 0.443
H -0.123 1.226 0.599
H 3.260 0.941 3.859
H 0.339 -3.445 0.105
F 1.817 0.996 -1.989
N -4.360 2.492 -0.221

## CC[C@H](CSC)[C@@H](c1ncnc2nnsc12)C(F)(F)F, C11H13F3N4S2

Rotational constants (GHz): 0.370, 0.262, 0.198

33
CC[C@H](CSC)[C@@H](c1ncnc2nnsc12)C(F)(F)F
C 2.689 -1.096 -2.263
C 2.416 -0.210 -1.055
C -0.493 0.021 1.505
S -0.315 1.048 -2.124
C -1.717 -1.527 2.674
C 1.916 0.484 1.858
N -2.829 -0.819 2.763
H -2.131 0.001 -3.315
N -0.562 -1.171 2.074
C -2.027 0.847 -2.639
F 2.912 1.270 1.429
H 1.172 -1.551 0.074
F 1.474 1.019 3.004
H 1.985 -0.906 -3.071
C 1.099 -0.544 -0.347
H -2.675 0.715 -1.774
H -2.313 1.756 -3.162
H -1.725 -2.506 3.131
H 0.693 1.426 0.441
C -1.617 0.861 1.528
C -0.088 -0.559 -1.313
F 2.444 -0.704 2.148
C 0.796 0.410 0.827
S -1.966 2.410 0.919
H 0.063 -1.326 -2.071
H 2.407 0.839 -1.364
C -2.760 0.379 2.179
H 3.235 -0.316 -0.347
H 2.629 -2.152 -1.996
N -3.563 2.344 1.557
N -3.827 1.263 2.161
H -1.010 -0.798 -0.783
H 3.689 -0.907 -2.649